# Calculated conformers (isolated molecules, atoms numbered as in the SMILES, hydrogens last, machine-learned potential, ±0.1 kcal/mol)

## CC(C)(C[N+](=O)[O-])[C@H]1C[C@@H]2OC[C@@H](B(O)O)[C@H]2N1

conformer,shape,energy above the lowest (kcal/mol)
1,C1-C2-C4-N5 -63°; C2-C4-N5-O6 89°; C1-C2-C8-C9 -176°; C12-C13-B14-O15 125°; C13-B14-O15-H34 -1°; hydrogen bond O15-H···N18 1.87 Å,0.00
2,C1-C2-C4-N5 -179°; C2-C4-N5-O6 -91°; C1-C2-C8-C9 -54°; C12-C13-B14-O15 20°; C13-B14-O15-H34 -2°,2.78
3,C1-C2-C4-N5 56°; C2-C4-N5-O6 121°; C1-C2-C8-C9 176°; C12-C13-B14-O15 9°; C13-B14-O15-H34 167°,3.84
4,C1-C2-C4-N5 60°; C2-C4-N5-O6 87°; C1-C2-C8-C9 -55°; C12-C13-B14-O15 -155°; C13-B14-O15-H34 -176°,4.36

## CC(C)(C[N+](=O)[O-])[C@H]1NC[C@H]2SCN(CN)[C@H]2[C@H]1B(O)O

conformer,shape,energy above the lowest (kcal/mol)
1,C1-C2-C4-N5 72°; C2-C4-N5-O6 -82°; C1-C2-C8-N9 -56°; C13-N14-C15-N16 71°; N14-C15-N16-H39 114°; C2 on C8 equatorial; S12 on C11 axial; N14 on C17 equatorial; B19 on C18 axial; hydrogen bond N9-H···O21 2.10 Å; hydrogen bond O20-H···N16 1.81 Å,0.00
2,C1-C2-C4-N5 77°; C2-C4-N5-O6 -81°; C1-C2-C8-N9 -166°; C13-N14-C15-N16 71°; N14-C15-N16-H39 -66°; hydrogen bond O21-H···N9 2.21 Å,1.37
3,C1-C2-C4-N5 -163°; C2-C4-N5-O6 -48°; C1-C2-C8-N9 -46°; C13-N14-C15-N16 -67°; N14-C15-N16-H39 60°; C2 on C8 equatorial; S12 on C11 axial; N14 on C17 equatorial; B19 on C18 axial,3.53
4,C1-C2-C4-N5 60°; C2-C4-N5-O6 85°; C1-C2-C8-N9 67°; C13-N14-C15-N16 65°; N14-C15-N16-H39 67°; hydrogen bond N9-H···O21 2.24 Å,4.48
5,C1-C2-C4-N5 -51°; C2-C4-N5-O6 72°; C1-C2-C8-N9 70°; C13-N14-C15-N16 174°; N14-C15-N16-H39 179°,8.16

## CC(C)(C[N+](=O)[O-])[C@H]1NC[C@H]2SCN(CN)[C@@H]2[C@H]1B(O)O

conformer,shape,energy above the lowest (kcal/mol)
1,C1-C2-C4-N5 -63°; C2-C4-N5-O6 -94°; C1-C2-C8-N9 57°; C13-N14-C15-N16 -63°; N14-C15-N16-H39 -52°; hydrogen bond N9-H···O6 2.11 Å; hydrogen bond O21-H···O6 2.06 Å,0.00
2,C1-C2-C4-N5 -172°; C2-C4-N5-O6 103°; C1-C2-C8-N9 -174°; C13-N14-C15-N16 68°; N14-C15-N16-H39 67°,0.96
3,C1-C2-C4-N5 54°; C2-C4-N5-O6 -94°; C1-C2-C8-N9 177°; C13-N14-C15-N16 -65°; N14-C15-N16-H39 -52°,1.43

## CC(C)(C[N+](=O)[O-])[C@H]1NC[C@H]2SCN(CN)[C@@H]2[C@@H]1B(O)O

conformer,shape,energy above the lowest (kcal/mol)
1,C1-C2-C4-N5 55°; C2-C4-N5-O6 -171°; C1-C2-C8-N9 52°; C13-N14-C15-N16 -64°; N14-C15-N16-H39 -76°; hydrogen bond O21-H···N14 1.82 Å,0.00
2,C1-C2-C4-N5 -173°; C2-C4-N5-O6 -74°; C1-C2-C8-N9 -68°; C13-N14-C15-N16 71°; N14-C15-N16-H39 161°; C2 on C8 axial; S12 on C11 equatorial; N14 on C17 equatorial; B19 on C18 axial; hydrogen bond O20-H···O7 2.18 Å,0.92
3,C1-C2-C4-N5 48°; C2-C4-N5-O6 -98°; C1-C2-C8-N9 -177°; C13-N14-C15-N16 -126°; N14-C15-N16-H39 81°; hydrogen bond O21-H···N16 1.90 Å,1.27
4,C1-C2-C4-N5 178°; C2-C4-N5-O6 87°; C1-C2-C8-N9 168°; C13-N14-C15-N16 -175°; N14-C15-N16-H39 45°; hydrogen bond N9-H···O7 2.14 Å,1.70
5,C1-C2-C4-N5 -175°; C2-C4-N5-O6 -76°; C1-C2-C8-N9 -175°; C13-N14-C15-N16 61°; N14-C15-N16-H39 87°,4.66

## CC(C)(C[N+](=O)[O-])[C@H]1SCCCC[C@H]1CCS(C)(=O)=O

conformer,shape,energy above the lowest (kcal/mol)
1,C1-C2-C4-N5 58°; C2-C4-N5-O6 -101°; C1-C2-C8-S9 62°; C13-C14-C15-C16 -79°; C14-C15-C16-S17 -83°,0.00
2,C1-C2-C4-N5 60°; C2-C4-N5-O6 82°; C1-C2-C8-S9 60°; C13-C14-C15-C16 -74°; C14-C15-C16-S17 -165°,2.88
3,C1-C2-C4-N5 49°; C2-C4-N5-O6 -107°; C1-C2-C8-S9 72°; C13-C14-C15-C16 -60°; C14-C15-C16-S17 -69°,2.93
4,C1-C2-C4-N5 58°; C2-C4-N5-O6 -89°; C1-C2-C8-S9 48°; C13-C14-C15-C16 -67°; C14-C15-C16-S17 179°,4.13
5,C1-C2-C4-N5 70°; C2-C4-N5-O6 98°; C1-C2-C8-S9 -47°; C13-C14-C15-C16 -46°; C14-C15-C16-S17 -170°,4.18

## CC(C)(C[N+](=O)[O-])c1cc(NC(=O)[C@H]2NCCCO2)ns1

conformer,shape,energy above the lowest (kcal/mol)
1,C1-C2-C4-N5 -64°; C2-C4-N5-O6 -91°; C1-C2-C8-C9 -53°; C9-C10-N11-C12 3°; C10-N11-C12-O13 0°; C12 on C14 equatorial,0.00
2,C1-C2-C4-N5 -57°; C2-C4-N5-O6 93°; C1-C2-C8-C9 -171°; C9-C10-N11-C12 2°; C10-N11-C12-O13 1°; C12 on C14 equatorial,0.60
3,C1-C2-C4-N5 -179°; C2-C4-N5-O6 -86°; C1-C2-C8-C9 -138°; C9-C10-N11-C12 4°; C10-N11-C12-O13 0°; C12 on C14 equatorial,0.77
4,C1-C2-C4-N5 -62°; C2-C4-N5-O6 89°; C1-C2-C8-C9 166°; C9-C10-N11-C12 3°; C10-N11-C12-O13 1°; C12 on C14 axial,0.77
5,C1-C2-C4-N5 -176°; C2-C4-N5-O6 99°; C1-C2-C8-C9 41°; C9-C10-N11-C12 -3°; C10-N11-C12-O13 0°; C12 on C14 equatorial,1.37